Computed geometry (isolated molecules, Å, at the energy minimum):

**NN[C@@H](Cc1cc[nH]n1)[C@@H]1Cc2onnc2[C@H](F)CS1, C11H15FN6OS**

Rotational constants (GHz): 0.679, 0.162, 0.142

35
NN[C@@H](Cc1cc[nH]n1)[C@@H]1Cc2onnc2[C@H](F)CS1
N -0.01 -1.79 2.08
N 1.11 -1.66 1.20
C 0.82 -0.81 0.04
C -0.54 -1.09 -0.62
C -0.61 -2.48 -1.16
C -0.42 -2.92 -2.49
C -0.54 -4.29 -2.43
N -0.79 -4.60 -1.14
N -0.83 -3.52 -0.34
C 1.03 0.67 0.40
C -0.03 1.22 1.36
C 0.19 2.65 1.70
O 0.52 2.98 2.95
N 0.70 4.40 2.96
N 0.49 4.82 1.80
C 0.16 3.79 0.95
C -0.11 3.98 -0.49
F -1.31 4.68 -0.65
C -0.25 2.67 -1.25
S 1.23 1.65 -1.14
H -0.59 -2.57 1.77
H 0.35 -2.01 2.99
H 1.37 -2.58 0.85
H 1.60 -1.06 -0.68
H -1.33 -0.95 0.11
H -0.68 -0.39 -1.44
H -0.22 -2.31 -3.35
H -0.49 -5.05 -3.20
H -0.95 -5.51 -0.75
H 2.00 0.74 0.89
H -1.03 1.10 0.95
H 0.00 0.62 2.27
H 0.67 4.60 -0.93
H -1.13 2.13 -0.91
H -0.38 2.89 -2.30

**NN[C@@H](Cc1cc[nH]n1)[C@H]1Cc2onnc2[C@@H](F)CS1, C11H15FN6OS**

Rotational constants (GHz): 0.487, 0.207, 0.186

35
NN[C@@H](Cc1cc[nH]n1)[C@H]1Cc2onnc2[C@@H](F)CS1
N 3.07 1.05 -1.92
N 1.93 0.28 -1.54
C 1.74 0.32 -0.09
C 1.59 1.76 0.44
C 0.37 2.44 -0.08
C -0.83 2.72 0.59
C -1.64 3.32 -0.36
N -0.92 3.35 -1.50
N 0.31 2.82 -1.36
C 0.54 -0.57 0.23
C 0.77 -2.00 -0.28
C -0.45 -2.84 -0.26
O -0.59 -3.70 -1.27
N -1.82 -4.40 -1.06
N -2.33 -3.96 -0.00
C -1.53 -2.98 0.56
C -1.94 -2.37 1.85
F -1.39 -3.10 2.91
C -1.56 -0.91 2.04
S 0.21 -0.55 2.01
H 3.44 0.64 -2.76
H 2.78 2.00 -2.14
H 1.10 0.69 -1.97
H 2.65 -0.11 0.35
H 2.48 2.31 0.14
H 1.57 1.75 1.53
H -1.07 2.53 1.62
H -2.64 3.71 -0.31
H -1.20 3.72 -2.39
H -0.34 -0.15 -0.26
H 1.54 -2.47 0.33
H 1.14 -1.96 -1.30
H -3.02 -2.46 1.94
H -2.06 -0.30 1.29
H -1.90 -0.60 3.02

**NN[C@@H](Cc1cncc(CCO)c1C=O)c1nn[nH]n1, C11H15N7O2**

Rotational constants (GHz): 0.425, 0.374, 0.295

35
NN[C@@H](Cc1cncc(CCO)c1C=O)c1nn[nH]n1
N -2.72 2.00 0.66
N -1.50 1.61 0.06
C -0.31 2.09 0.76
C 0.00 1.21 2.00
C 0.52 -0.11 1.53
C 1.90 -0.33 1.53
N 2.50 -1.34 0.91
C 1.72 -2.14 0.18
C 0.34 -2.03 0.09
C -0.39 -2.90 -0.90
C -0.78 -2.10 -2.16
O 0.30 -1.34 -2.67
C -0.28 -1.03 0.84
C -1.76 -0.95 0.90
O -2.37 -0.63 1.90
C 0.85 2.09 -0.18
N 1.96 2.84 0.02
N 2.80 2.53 -0.94
N 2.18 1.62 -1.67
N 0.97 1.30 -1.25
H -2.63 2.89 1.13
H -2.96 1.30 1.36
H -1.50 1.94 -0.89
H -0.44 3.13 1.10
H 0.76 1.72 2.59
H -0.90 1.13 2.60
H 2.55 0.36 2.06
H 2.23 -2.93 -0.38
H -1.29 -3.35 -0.48
H 0.26 -3.72 -1.20
H -1.08 -2.79 -2.94
H -1.63 -1.44 -1.95
H 0.39 -0.55 -2.13
H -2.31 -1.27 0.01
H 2.61 1.20 -2.47

**NN[C@@](Cl)(B(O)O)c1ccc(C(=O)O)c2ccncc12, C11H11BClN3O4**

Rotational constants (GHz): 0.510, 0.226, 0.186

31
NN[C@@](Cl)(B(O)O)c1ccc(C(=O)O)c2ccncc12
N 3.27 0.20 0.14
N 2.56 0.59 -1.02
C 1.43 1.37 -0.76
Cl 1.95 3.04 0.01
B 0.78 1.97 -2.09
O 1.58 2.00 -3.19
O -0.49 2.44 -2.15
C 0.45 0.67 0.17
C 0.18 1.11 1.44
C -0.74 0.43 2.26
C -1.43 -0.67 1.81
C -2.41 -1.31 2.72
O -3.20 -2.18 2.44
O -2.36 -0.80 3.97
C -1.19 -1.15 0.49
C -1.84 -2.28 -0.08
C -1.54 -2.66 -1.36
N -0.63 -2.03 -2.15
C -0.01 -0.99 -1.63
C -0.24 -0.48 -0.32
H 3.80 -0.63 -0.08
H 3.91 0.94 0.42
H 3.13 1.01 -1.74
H 1.14 2.40 -3.94
H -0.97 2.37 -1.32
H 0.69 1.97 1.83
H -0.92 0.80 3.26
H -3.04 -1.28 4.47
H -2.57 -2.82 0.49
H -2.03 -3.51 -1.81
H 0.73 -0.53 -2.27